Conformers, calculated (isolated molecules, atoms numbered as in the SMILES, hydrogens last, machine-learned potential, ±0.1 kcal/mol):

**O=C[C@H]1COC(=O)[C@H]1C(F)(F)F**

conformer	shape	energy above the lowest (kcal/mol)
1	O1-C2-C3-C4 3°; C6-C8-C9-F10 178°	0.00
2	O1-C2-C3-C4 123°; C6-C8-C9-F10 61°	0.73

**O=C[C@H]1COC(=O)[C@H]1C1CCC1**

conformer	shape	energy above the lowest (kcal/mol)
1	O1-C2-C3-C4 -4°; C6-C8-C9-C10 -167°	0.00
2	O1-C2-C3-C4 -2°; C6-C8-C9-C10 47°	0.04
3	O1-C2-C3-C4 1°; C6-C8-C9-C10 -174°	0.67
4	O1-C2-C3-C4 134°; C6-C8-C9-C10 46°	1.16
5	O1-C2-C3-C4 131°; C6-C8-C9-C10 -168°	1.23

**O=C[C@H]1COC(=O)[C@@H]1c1ccc(Cl)cc1**

conformer	shape	energy above the lowest (kcal/mol)
1	O1-C2-C3-C4 -104°; C6-C8-C9-C10 149°	0.00
2	O1-C2-C3-C4 120°; C6-C8-C9-C10 -41°	0.74
3	O1-C2-C3-C4 -125°; C6-C8-C9-C10 157°	0.82

**C#CCC1(C)OCCO1**

conformer	shape	energy above the lowest (kcal/mol)
1	C2-C3-C4-C5 176°	0.00
2	C2-C3-C4-C5 -54°	0.19
3	C2-C3-C4-C5 -61°	0.41

**CC1(B(O)O)OCCO1**

conformer	shape	energy above the lowest (kcal/mol)
1	C1-C2-B3-O4 -137°; C2-B3-O4-H13 5°; C2-B3-O5-H14 177°; hydrogen bond O4-H···O6 2.15 Å	0.00
2	C1-C2-B3-O4 -52°; C2-B3-O4-H13 -179°; C2-B3-O5-H14 -2°; hydrogen bond O5-H···O9 2.14 Å	0.13
3	C1-C2-B3-O4 -94°; C2-B3-O4-H13 -6°; C2-B3-O5-H14 5°	0.70
4	C1-C2-B3-O4 -180°; C2-B3-O4-H13 -178°; C2-B3-O5-H14 179°	5.78

**CC1(C(=O)O)OCCO1**

conformer	shape	energy above the lowest (kcal/mol)
1	C1-C2-C3-O4 -162°; C2-C3-O5-H13 177°	0.00
2	C1-C2-C3-O4 -2°; C2-C3-O5-H13 -179°	0.47
3	C1-C2-C3-O4 -140°; C2-C3-O5-H13 176°	0.59
4	C1-C2-C3-O4 -61°; C2-C3-O5-H13 0°; hydrogen bond O5-H···O9 1.90 Å	0.88